Computed bonds broken and formed (isolated molecules, 298.15 K, bond dissociation enthalpies in kcal/mol, ±0.5 kcal/mol)

CC(N=O)C(N)=O + hydrogen chloride (Cl) → NCl + CC(C=O)N=O; broken N-C in CC(N=O)C(N)=O 98.3, Cl-H in hydrogen chloride (Cl) 103.0; formed N-Cl in NCl 61.3, C-H in CC(C=O)N=O 87.2; ΔH 201.3 - 148.5 = 52.8 kcal/mol